Computed effects of one substituent (isolated molecules, 298.15 K, ±2 kJ/mol)

Bond dissociation enthalpy:

{"substituent": "methylsulfonyl", "molecule": "CS(=O)(=O)CNC(=O)C(N)F", "product": "[CH2]S(C)(=O)=O + [NH]C(=O)C(N)F", "bond_dissociation_enthalpy_kj_per_mol": 422}
{"substituent": "formyl", "molecule": "NC(F)C(=O)NCC=O", "product": "[NH]C(=O)C(N)F + [CH2]C=O", "bond_dissociation_enthalpy_kj_per_mol": 380}
{"substituent": "bromo", "molecule": "NC(F)C(=O)NCBr", "product": "[NH]C(=O)C(N)F + [CH2]Br", "bond_dissociation_enthalpy_kj_per_mol": 406}
{"substituent": "nitro", "molecule": "NC(F)C(=O)NC[N+](=O)[O-]", "product": "[NH]C(=O)C(N)F + [CH2][N+](=O)[O-]", "bond_dissociation_enthalpy_kj_per_mol": 409}
{"substituent": "chloro", "molecule": "NC(F)C(=O)NCCl", "product": "[NH]C(=O)C(N)F + [CH2]Cl", "bond_dissociation_enthalpy_kj_per_mol": 401}
{"substituent": "acetamido", "molecule": "CC(=O)NCNC(=O)C(N)F", "product": "[CH2]NC(C)=O + [NH]C(=O)C(N)F", "bond_dissociation_enthalpy_kj_per_mol": 398}
{"substituent": "aminomethyl", "molecule": "NCCNC(=O)C(N)F", "product": "[CH2]CN + [NH]C(=O)C(N)F", "bond_dissociation_enthalpy_kj_per_mol": 413}
{"substituent": "dimethylamino", "molecule": "CN(C)CNC(=O)C(N)F", "product": "[CH2]N(C)C + [NH]C(=O)C(N)F", "bond_dissociation_enthalpy_kj_per_mol": 385}
{"substituent": "ethynyl", "molecule": "C#CCNC(=O)C(N)F", "product": "C#C[CH2] + [NH]C(=O)C(N)F", "bond_dissociation_enthalpy_kj_per_mol": 352}
{"substituent": "trifluoromethyl", "molecule": "NC(F)C(=O)NCC(F)(F)F", "product": "[NH]C(=O)C(N)F + [CH2]C(F)(F)F", "bond_dissociation_enthalpy_kj_per_mol": 412}
{"substituent": "benzyl", "molecule": "NC(F)C(=O)NCCc1ccccc1", "product": "[NH]C(=O)C(N)F + [CH2]Cc1ccccc1", "bond_dissociation_enthalpy_kj_per_mol": 417}
{"substituent": "isopropyl", "molecule": "CC(C)CNC(=O)C(N)F", "product": "[CH2]C(C)C + [NH]C(=O)C(N)F", "bond_dissociation_enthalpy_kj_per_mol": 413}
{"substituent": "methoxy", "molecule": "COCNC(=O)C(N)F", "product": "[CH2]OC + [NH]C(=O)C(N)F", "bond_dissociation_enthalpy_kj_per_mol": 407}
{"substituent": "carbamoyl", "molecule": "NC(=O)CNC(=O)C(N)F", "product": "[CH2]C(N)=O + [NH]C(=O)C(N)F", "bond_dissociation_enthalpy_kj_per_mol": 401}
{"substituent": "2-oxopropyl", "molecule": "CC(=O)CCNC(=O)C(N)F", "product": "[CH2]CC(C)=O + [NH]C(=O)C(N)F", "bond_dissociation_enthalpy_kj_per_mol": 419}
{"substituent": "hydroxy", "molecule": "NC(F)C(=O)NCO", "product": "[NH]C(=O)C(N)F + [CH2]O", "bond_dissociation_enthalpy_kj_per_mol": 416}
{"substituent": "ethyl", "molecule": "CCCNC(=O)C(N)F", "product": "[CH2]CC + [NH]C(=O)C(N)F", "bond_dissociation_enthalpy_kj_per_mol": 410}
{"substituent": "fluoro", "molecule": "NC(F)C(=O)NCF", "product": "[NH]C(=O)C(N)F + [CH2]F", "bond_dissociation_enthalpy_kj_per_mol": 427}
{"substituent": "4-(trifluoromethyl)phenyl", "molecule": "NC(F)C(=O)NCc1ccc(C(F)(F)F)cc1", "product": "[NH]C(=O)C(N)F + [CH2]c1ccc(C(F)(F)F)cc1", "bond_dissociation_enthalpy_kj_per_mol": 357}
{"substituent": "carboxy", "molecule": "NC(F)C(=O)NCC(=O)O", "product": "[NH]C(=O)C(N)F + [CH2]C(=O)O", "bond_dissociation_enthalpy_kj_per_mol": 386}
{"substituent": "mercapto", "molecule": "NC(F)C(=O)NCS", "product": "[NH]C(=O)C(N)F + [CH2]S", "bond_dissociation_enthalpy_kj_per_mol": 385}
{"substituent": "amino", "molecule": "NCNC(=O)C(N)F", "product": "[CH2]N + [NH]C(=O)C(N)F", "bond_dissociation_enthalpy_kj_per_mol": 395}
{"substituent": "acetoxy", "molecule": "CC(=O)OCNC(=O)C(N)F", "product": "[CH2]OC(C)=O + [NH]C(=O)C(N)F", "bond_dissociation_enthalpy_kj_per_mol": 419}
{"substituent": "hydroxymethyl", "molecule": "NC(F)C(=O)NCCO", "product": "[NH]C(=O)C(N)F + [CH2]CO", "bond_dissociation_enthalpy_kj_per_mol": 417}
{"substituent": "cyano", "molecule": "N#CCNC(=O)C(N)F", "product": "[CH2]C#N + [NH]C(=O)C(N)F", "bond_dissociation_enthalpy_kj_per_mol": 362}
{"substituent": "vinyl", "molecule": "C=CCNC(=O)C(N)F", "product": "[CH2]C=C + [NH]C(=O)C(N)F", "bond_dissociation_enthalpy_kj_per_mol": 346}
{"substituent": "tert-butyl", "molecule": "CC(C)(C)CNC(=O)C(N)F", "product": "[CH2]C(C)(C)C + [NH]C(=O)C(N)F", "bond_dissociation_enthalpy_kj_per_mol": 416}
{"substituent": "methoxycarbonyl", "molecule": "COC(=O)CNC(=O)C(N)F", "product": "[CH2]C(=O)OC + [NH]C(=O)C(N)F", "bond_dissociation_enthalpy_kj_per_mol": 392}
{"substituent": "methyl", "molecule": "CCNC(=O)C(N)F", "product": "[CH2]C + [NH]C(=O)C(N)F", "bond_dissociation_enthalpy_kj_per_mol": 409}
{"substituent": "acetyl", "molecule": "CC(=O)CNC(=O)C(N)F", "product": "[CH2]C(C)=O + [NH]C(=O)C(N)F", "bond_dissociation_enthalpy_kj_per_mol": 389}
{"substituent": "H", "molecule": "CNC(=O)C(N)F", "product": "[CH3] + [NH]C(=O)C(N)F", "bond_dissociation_enthalpy_kj_per_mol": 405}
{"substituent": "cyclopropyl", "molecule": "NC(F)C(=O)NCC1CC1", "product": "[NH]C(=O)C(N)F + [CH2]C1CC1", "bond_dissociation_enthalpy_kj_per_mol": 400}
{"substituent": "phenyl", "molecule": "NC(F)C(=O)NCc1ccccc1", "product": "[NH]C(=O)C(N)F + [CH2]c1ccccc1", "bond_dissociation_enthalpy_kj_per_mol": 358}
{"substituent": "methylthio", "molecule": "CSCNC(=O)C(N)F", "product": "[CH2]SC + [NH]C(=O)C(N)F", "bond_dissociation_enthalpy_kj_per_mol": 380}
{"substituent": "isopropenyl", "molecule": "C=C(C)CNC(=O)C(N)F", "product": "[CH2]C(=C)C + [NH]C(=O)C(N)F", "bond_dissociation_enthalpy_kj_per_mol": 355}

{"substituent": "tert-butyl", "molecule": "CC(=O)N1CC1C(C)(C)C", "product": "CC(=O)N1C[C]1C(C)(C)C + [H]", "bond_dissociation_enthalpy_kj_per_mol": 436}
{"substituent": "aminomethyl", "molecule": "CC(=O)N1CC1CN", "product": "CC(=O)N1C[C]1CN + [H]", "bond_dissociation_enthalpy_kj_per_mol": 439}
{"substituent": "4-methylphenyl", "molecule": "CC(=O)N1CC1c1ccc(C)cc1", "product": "CC(=O)N1C[C]1c1ccc(C)cc1 + [H]", "bond_dissociation_enthalpy_kj_per_mol": 412}
{"substituent": "2-thienyl", "molecule": "CC(=O)N1CC1c1cccs1", "product": "CC(=O)N1C[C]1c1cccs1 + [H]", "bond_dissociation_enthalpy_kj_per_mol": 394}
{"substituent": "methyl", "molecule": "CC(=O)N1CC1C", "product": "C[C]1CN1C(C)=O + [H]", "bond_dissociation_enthalpy_kj_per_mol": 433}
{"substituent": "formyl", "molecule": "CC(=O)N1CC1C=O", "product": "CC(=O)N1C[C]1C=O + [H]", "bond_dissociation_enthalpy_kj_per_mol": 412}
{"substituent": "methylsulfonyl", "molecule": "CC(=O)N1CC1S(C)(=O)=O", "product": "CC(=O)N1C[C]1S(C)(=O)=O + [H]", "bond_dissociation_enthalpy_kj_per_mol": 438}

Imine formation with methylamine with CN:

{"substituent": "mercapto", "molecule": "C#CCC(=O)c1cccc(S)c1", "product": "C#CCC(=NC)c1cccc(S)c1 + O", "reaction_enthalpy_kj_per_mol": -3}
{"substituent": "ethyl", "molecule": "C#CCC(=O)c1cccc(CC)c1", "product": "C#CCC(=NC)c1cccc(CC)c1 + O", "reaction_enthalpy_kj_per_mol": -1}
{"substituent": "phenyl", "molecule": "C#CCC(=O)c1cccc(-c2ccccc2)c1", "product": "C#CCC(=NC)c1cccc(-c2ccccc2)c1 + O", "reaction_enthalpy_kj_per_mol": -1}
{"substituent": "methoxy", "molecule": "C#CCC(=O)c1cccc(OC)c1", "product": "C#CCC(=NC)c1cccc(OC)c1 + O", "reaction_enthalpy_kj_per_mol": -2}
{"substituent": "hydroxy", "molecule": "C#CCC(=O)c1cccc(O)c1", "product": "C#CCC(=NC)c1cccc(O)c1 + O", "reaction_enthalpy_kj_per_mol": -2}
{"substituent": "cyclopropyl", "molecule": "C#CCC(=O)c1cccc(C2CC2)c1", "product": "C#CCC(=NC)c1cccc(C2CC2)c1 + O", "reaction_enthalpy_kj_per_mol": -1}
{"substituent": "isopropyl", "molecule": "C#CCC(=O)c1cccc(C(C)C)c1", "product": "C#CCC(=NC)c1cccc(C(C)C)c1 + O", "reaction_enthalpy_kj_per_mol": -1}
{"substituent": "chloro", "molecule": "C#CCC(=O)c1cccc(Cl)c1", "product": "C#CCC(=NC)c1cccc(Cl)c1 + O", "reaction_enthalpy_kj_per_mol": -4}
{"substituent": "amino", "molecule": "C#CCC(=O)c1cccc(N)c1", "product": "C#CCC(=NC)c1cccc(N)c1 + O", "reaction_enthalpy_kj_per_mol": -1}
{"substituent": "fluoro", "molecule": "C#CCC(=O)c1cccc(F)c1", "product": "C#CCC(=NC)c1cccc(F)c1 + O", "reaction_enthalpy_kj_per_mol": -4}
{"substituent": "cyano", "molecule": "C#CCC(=O)c1cccc(C#N)c1", "product": "C#CCC(=NC)c1cccc(C#N)c1 + O", "reaction_enthalpy_kj_per_mol": -6}
{"substituent": "methyl", "molecule": "C#CCC(=O)c1cccc(C)c1", "product": "C#CCC(=NC)c1cccc(C)c1 + O", "reaction_enthalpy_kj_per_mol": -1}
{"substituent": "nitro", "molecule": "C#CCC(=O)c1cccc([N+](=O)[O-])c1", "product": "C#CCC(=NC)c1cccc([N+](=O)[O-])c1 + O", "reaction_enthalpy_kj_per_mol": -6}
{"substituent": "vinyl", "molecule": "C#CCC(=O)c1cccc(C=C)c1", "product": "C#CCC(=NC)c1cccc(C=C)c1 + O", "reaction_enthalpy_kj_per_mol": -2}
{"substituent": "methylsulfonyl", "molecule": "C#CCC(=O)c1cccc(S(C)(=O)=O)c1", "product": "C#CCC(=NC)c1cccc(S(C)(=O)=O)c1 + O", "reaction_enthalpy_kj_per_mol": -5}
{"substituent": "methoxycarbonyl", "molecule": "C#CCC(=O)c1cccc(C(=O)OC)c1", "product": "C#CCC(=NC)c1cccc(C(=O)OC)c1 + O", "reaction_enthalpy_kj_per_mol": -3}
{"substituent": "dimethylamino", "molecule": "C#CCC(=O)c1cccc(N(C)C)c1", "product": "C#CCC(=NC)c1cccc(N(C)C)c1 + O", "reaction_enthalpy_kj_per_mol": 0}
{"substituent": "ethynyl", "molecule": "C#CCC(=O)c1cccc(C#C)c1", "product": "C#CCC(=NC)c1cccc(C#C)c1 + O", "reaction_enthalpy_kj_per_mol": -3}
{"substituent": "methylthio", "molecule": "C#CCC(=O)c1cccc(SC)c1", "product": "C#CCC(=NC)c1cccc(SC)c1 + O", "reaction_enthalpy_kj_per_mol": -2}
{"substituent": "tert-butyl", "molecule": "C#CCC(=O)c1cccc(C(C)(C)C)c1", "product": "C#CCC(=NC)c1cccc(C(C)(C)C)c1 + O", "reaction_enthalpy_kj_per_mol": 0}
{"substituent": "carboxy", "molecule": "C#CCC(=O)c1cccc(C(=O)O)c1", "product": "C#CCC(=NC)c1cccc(C(=O)O)c1 + O", "reaction_enthalpy_kj_per_mol": -4}
{"substituent": "bromo", "molecule": "C#CCC(=O)c1cccc(Br)c1", "product": "C#CCC(=NC)c1cccc(Br)c1 + O", "reaction_enthalpy_kj_per_mol": -4}
{"substituent": "trifluoromethyl", "molecule": "C#CCC(=O)c1cccc(C(F)(F)F)c1", "product": "C#CCC(=NC)c1cccc(C(F)(F)F)c1 + O", "reaction_enthalpy_kj_per_mol": -5}
{"substituent": "aminomethyl", "molecule": "C#CCC(=O)c1cccc(CN)c1", "product": "C#CCC(=NC)c1cccc(CN)c1 + O", "reaction_enthalpy_kj_per_mol": -1}
{"substituent": "acetoxy", "molecule": "C#CCC(=O)c1cccc(OC(C)=O)c1", "product": "C#CCC(=NC)c1cccc(OC(C)=O)c1 + O", "reaction_enthalpy_kj_per_mol": -2}
{"substituent": "benzyl", "molecule": "C#CCC(=O)c1cccc(Cc2ccccc2)c1", "product": "C#CCC(=NC)c1cccc(Cc2ccccc2)c1 + O", "reaction_enthalpy_kj_per_mol": 0}
{"substituent": "hydroxymethyl", "molecule": "C#CCC(=O)c1cccc(CO)c1", "product": "C#CCC(=NC)c1cccc(CO)c1 + O", "reaction_enthalpy_kj_per_mol": -2}
{"substituent": "H", "molecule": "C#CCC(=O)c1ccccc1", "product": "C#CCC(=NC)c1ccccc1 + O", "reaction_enthalpy_kj_per_mol": -2}
{"substituent": "carbamoyl", "molecule": "C#CCC(=O)c1cccc(C(N)=O)c1", "product": "C#CCC(=NC)c1cccc(C(N)=O)c1 + O", "reaction_enthalpy_kj_per_mol": -4}
{"substituent": "acetamido", "molecule": "C#CCC(=O)c1cccc(NC(C)=O)c1", "product": "C#CCC(=NC)c1cccc(NC(C)=O)c1 + O", "reaction_enthalpy_kj_per_mol": -2}